**Computed reaction thermochemistry (gas phase, 298.15 K, from a machine-learned potential, ±0.6 kcal/mol)**

reaction	heat of reaction (kcal/mol)
C#CCC(=O)C=CC + [H][H] -> C#CCC(O)C=CC	-14.2
C#CCC(=O)C=CC + Br -> C#CCC(=O)C(Br)CC	-13.6
Sc1ccc2nc(Cl)[nH]c2c1 + ClCl -> Sc1cc(Cl)c2nc(Cl)[nH]c2c1 + Cl	-27.6
Sc1ccc2nc(Cl)[nH]c2c1 + O[N+](=O)[O-] -> O=[N+]([O-])c1c(S)ccc2nc(Cl)[nH]c12 + O	-29.6
Cc1ccc(C2C=CC3=CC=CC32)cc1 + Br -> Cc1ccc(C2CC(Br)C3=CC=CC32)cc1	-14.6
c1noc2c1SCN2 + ClCl -> Clc1noc2c1SCN2 + Cl	-26.1
c1noc2c1SCN2 + OO -> O=S1CNc2oncc21 + O	-54.5
NCNCC(F)(F)F + C -> CC(F)(F)F + CNCN	2.0
NCNCC(F)(F)F + ClCl -> NCNC(Cl)C(F)(F)F + Cl	-30.2
N#CCN(C=O)COc1ccccc1 + ClCl -> N#CCN(C=O)C(Cl)Oc1ccccc1 + Cl	-29.1
N#CCN(C=O)COc1ccccc1 + C -> C#N + CCN(C=O)COc1ccccc1	4.1